# Conformers, computed (gas phase, atoms numbered as in the SMILES, hydrogens last, from a machine-learned potential, ±0.1 kcal/mol)

## C=C[C@]12CC[C@H]([Si](C)(C)C)CC[C@]1(C=O)SCN2

| conformer | shape | ΔE (kcal/mol) |
| --- | --- | --- |
| 1 | C1-C2-C3-C4 -93°; C5-C6-Si7-C8 -62°; C12-C13-C14-O15 148°; hydrogen bond N18-H···O15 2.24 Å | 0.00 |
| 2 | C1-C2-C3-C4 -28°; C5-C6-Si7-C8 173°; C12-C13-C14-O15 148°; hydrogen bond N18-H···O15 2.24 Å | 1.69 |
| 3 | C1-C2-C3-C4 -96°; C5-C6-Si7-C8 -60°; C12-C13-C14-O15 -8° | 3.29 |

## C=C[C@]12CC[C@@H]([Si](C)(C)C)CC[C@@]1(C=O)SCN2

| conformer | shape | ΔE (kcal/mol) |
| --- | --- | --- |
| 1 | C1-C2-C3-C4 -92°; C5-C6-Si7-C8 -48°; C12-C13-C14-O15 -142°; hydrogen bond N18-H···O15 2.15 Å | 0.00 |
| 2 | C1-C2-C3-C4 -102°; C5-C6-Si7-C8 71°; C12-C13-C14-O15 3° | 0.19 |
| 3 | C1-C2-C3-C4 -102°; C5-C6-Si7-C8 -168°; C12-C13-C14-O15 0° | 2.32 |
| 4 | C1-C2-C3-C4 -124°; C5-C6-Si7-C8 70°; C12-C13-C14-O15 6° | 2.56 |

## C=Cn1nnc(NC(C)=O)c1O

| conformer | shape | ΔE (kcal/mol) |
| --- | --- | --- |
| 1 | C1-C2-N3-N4 -1°; N5-C6-N7-C8 -179°; C6-N7-C8-C9 -180°; C6-C11-O12-H20 -1°; hydrogen bond O12-H···O10 1.67 Å | 0.00 |
| 2 | C1-C2-N3-N4 180°; N5-C6-N7-C8 180°; C6-N7-C8-C9 180°; C6-C11-O12-H20 0°; hydrogen bond O12-H···O10 1.66 Å | 0.04 |